**Bonds broken and formed (computed, isolated molecules, 298.15 K, bond dissociation enthalpies in kJ/mol, from a machine-learned potential, ±2 kJ/mol)**

N#CCC(CN)C(=O)O + hydrogen chloride (Cl) → N#CCC(Cl)CN + formic acid (O=CO): ΔH 46.6 kJ/mol
  broken: C-C in N#CCC(CN)C(=O)O 387.6, Cl-H in hydrogen chloride (Cl) 431.1
  formed: C-Cl in N#CCC(Cl)CN 360.5, C-H in formic acid (O=CO) 411.6

CN(C)c1nc(N)cc([N+](=O)[O-])n1 + hydrogen peroxide (OO) → hydroxylamine (NO) + CN(C)c1nc(O)cc([N+](=O)[O-])n1: ΔH -88.6 kJ/mol
  broken: N-C in CN(C)c1nc(N)cc([N+](=O)[O-])n1 454.3, O-O in hydrogen peroxide (OO) 209.5
  formed: N-O in hydroxylamine (NO) 265.9, C-O in CN(C)c1nc(O)cc([N+](=O)[O-])n1 486.5